Dissociation curves, calculated (isolated molecules, molecules kept rigid in the shapes that they have in contact, zero with the same shapes far apart, ±0.4 kJ/mol)

OC/C=C/CBr and fluoroform, FC(F)F, O···C

distance (Å): interaction energy (kJ/mol)
- 2.85: -12
- 3.05: -20
- 3.25: -22
- 3.45: -21
- 3.65: -19
- 3.95: -15
- 4.25: -12
- 4.75: -8
- 5.25: -5
- 6.25: -2
- 7.25: -1
- 9.25: 0

CCCCBr and methanethiol, CS, Br···S

- 3.64: -11
- 3.84: -16
- 4.04: -17
- 4.24: -16
- 4.44: -14
- 4.74: -12
- 5.04: -9
- 5.54: -6
- 6.04: -4
- 7.04: -2
- 8.04: -1
- 10.04: 0

ammonia, N and isobutane, CC(C)C, N···C

- 3.19: -2
- 3.39: -5
- 3.59: -6
- 3.79: -5
- 3.99: -5
- 4.29: -3
- 4.59: -2
- 5.09: -1
- 5.59: -1
- 6.59: 0
- 7.59: 0
- 9.59: 0

C[P@@H]Cl and methanol, CO, Cl···H

- 2.15: -10
- 2.35: -18
- 2.55: -20
- 2.75: -19
- 2.95: -17
- 3.25: -13
- 3.55: -10
- 4.05: -6
- 4.55: -4
- 5.55: -2
- 6.55: -1
- 8.55: 0

NCC(N)=O and methanethiol, CS, H···S

- 2.12: -14
- 2.32: -24
- 2.52: -27
- 2.72: -25
- 2.92: -22
- 3.22: -17
- 3.52: -13
- 4.02: -8
- 4.52: -5
- 5.52: -2
- 6.52: -1
- 8.52: 0

ammonium, [NH4+] and hydrogen bromide, Br, H···Br

- 1.96: -19
- 2.16: -33
- 2.36: -36
- 2.56: -35
- 2.76: -31
- 3.06: -24
- 3.36: -19
- 3.86: -13
- 4.36: -9
- 5.36: -4
- 6.36: -2
- 8.36: -1